Calculated conformers of OCC1=C[C@@H](Oc2ccccc2)C1 (gas phase, atoms numbered as in the SMILES, hydrogens last, machine-learned potential, ±0.1 kcal/mol):

conformer: shape | relative energy (kcal/mol)
1: H14-O1-C2-C3 58°; O1-C2-C3-C4 -126°; C4-C5-O6-C7 173°; C5-O6-C7-C8 179° | 0.00
2: H14-O1-C2-C3 56°; O1-C2-C3-C4 3°; C4-C5-O6-C7 -76°; C5-O6-C7-C8 -1° | 0.15
3: H14-O1-C2-C3 -60°; O1-C2-C3-C4 120°; C4-C5-O6-C7 176°; C5-O6-C7-C8 -6° | 0.30
4: H14-O1-C2-C3 -178°; O1-C2-C3-C4 1°; C4-C5-O6-C7 174°; C5-O6-C7-C8 -4° | 0.49
5: H14-O1-C2-C3 173°; O1-C2-C3-C4 129°; C4-C5-O6-C7 174°; C5-O6-C7-C8 177° | 0.94